# Computed vibrations of C=CN1C[C@@H](CC)CC[C@H]2[C@H]1CN2C(C)C, C14H26N2 (gas phase, harmonic)

Harmonic vibrations (cm^-1): 50, 60, 70, 78, 96, 129, 164, 189, 207, 226, 232, 240, 254, 276, 305, 328, 335, 346, 376, 409, 437, 450, 471, 501, 512, 557, 608, 638, 704, 766, 789, 807, 833, 843, 892, 904, 930, 933, 940, 959, 968, 986, 992, 1021, 1032, 1049, 1067, 1074, 1086, 1094, 1121, 1146, 1150, 1158, 1169, 1185, 1188, 1200, 1223, 1237, 1258, 1277, 1283, 1284, 1298, 1311, 1323, 1333, 1345, 1359, 1372, 1376, 1378, 1388, 1393, 1406, 1408, 1410, 1418, 1422, 1442, 1464, 1484, 1490, 1495, 1497, 1501, 1503, 1506, 1511, 1512, 1516, 1519, 1673, 2900, 2946, 2982, 2993, 3002, 3009, 3018, 3030, 3036, 3037, 3038, 3039, 3058, 3068, 3087, 3099, 3103, 3112, 3116, 3116, 3117, 3119, 3121, 3166, 3177, 3265
Zero-point energy: 241.5 kcal/mol
Entropy at 298.15 K (vibrations below 60 cm^-1 counted as 60): 544.1 J/(mol K)
Rotational constants (GHz): 0.868, 0.331, 0.254